Computed electron affinities of radicals (isolated molecules, 298.15 K, ±0.03 eV):

| radical | anion | electron affinity (eV) |
| --- | --- | --- |
| C=Cc1nc(CNC(OCC)c2cnnc(N[NH])n2)nnc1C=O | C=Cc1nc(CNC(OCC)c2cnnc(N[NH-])n2)nnc1C=O | 1.412 |
| C=Cc1nc(C(C)[N]O)nnc1C(OCBr)C(C)(CCl)COC | C=Cc1nc(C(C)[N-]O)nnc1C(OCBr)C(C)(CCl)COC | 1.478 |
| C=Cc1nc(C(C)N[O])nnc1C(OCBr)C(C)(CCl)COC | C=Cc1nc(C(C)N[O-])nnc1C(OCBr)C(C)(CCl)COC | 1.774 |
| C=Cc1nc(CC(=O)[C]2CCCC2)nc2cnncc12 | C=Cc1nc(CC(=O)[C-]2CCCC2)nc2cnncc12 | 1.938 |
| C=Cc1nc(CNC(OCC)c2cnnc([N]N)n2)nnc1C=O | C=Cc1nc(CNC(OCC)c2cnnc([N-]N)n2)nnc1C=O | 2.272 |
| C=Cc1nc(C[N]C(OCC)c2cnnc(NN)n2)nnc1C=O | C=Cc1nc(C[N-]C(OCC)c2cnnc(NN)n2)nnc1C=O | 2.486 |
| C=Cc1nc(C(NC(=O)OC)[C](C(=O)c2nnns2)C(C)C)ns1 | C=Cc1nc(C(NC(=O)OC)[C-](C(=O)c2nnns2)C(C)C)ns1 | 2.960 |
| C=Cc1nc([CH]C(=O)C2CCCC2)nc2cnncc12 | C=Cc1nc([CH-]C(=O)C2CCCC2)nc2cnncc12 | 3.092 |
| C=Cc1nc(C([N]C(=O)OC)C(C(=O)c2nnns2)C(C)C)ns1 | C=Cc1nc(C([N-]C(=O)OC)C(C(=O)c2nnns2)C(C)C)ns1 | 3.484 |
| C=Cc1nc(C=C)c2nnn(CB([O])O)c2c1OC(F)(F)F | C=Cc1nc(C=C)c2nnn(CB([O-])O)c2c1OC(F)(F)F | 3.979 |